Conformers (calculated, gas phase, atoms numbered as in the SMILES, hydrogens last, ±0.4 kJ/mol):

CO/C=C/[C@@H]1C[C@@H]1c1ccc([N+](=O)[O-])cc1

conformer: shape, relative energy (kJ/mol)
1: C1-O2-C3-C4 -1°; C3-C4-C5-C6 -36°; C6-C7-C8-C9 -14°; C10-C11-N12-O13 179°, 0.00
2: C1-O2-C3-C4 1°; C3-C4-C5-C6 -147°; C6-C7-C8-C9 35°; C10-C11-N12-O13 1°, 0.06
3: C1-O2-C3-C4 -1°; C3-C4-C5-C6 -29°; C6-C7-C8-C9 -154°; C10-C11-N12-O13 2°, 2.70
4: C1-O2-C3-C4 -1°; C3-C4-C5-C6 122°; C6-C7-C8-C9 163°; C10-C11-N12-O13 0°, 5.32
5: C1-O2-C3-C4 -171°; C3-C4-C5-C6 -35°; C6-C7-C8-C9 166°; C10-C11-N12-O13 -179°, 10.79

CO/C=C\[C@@H]1C[C@@H]1c1ccc([N+](=O)[O-])cc1

1: C1-O2-C3-C4 -153°; C3-C4-C5-C6 131°; C6-C7-C8-C9 161°; C10-C11-N12-O13 -1°, 0.00
2: C1-O2-C3-C4 169°; C3-C4-C5-C6 -154°; C6-C7-C8-C9 35°; C10-C11-N12-O13 1°, 1.71
3: C1-O2-C3-C4 168°; C3-C4-C5-C6 174°; C6-C7-C8-C9 42°; C10-C11-N12-O13 1°, 3.40
4: C1-O2-C3-C4 177°; C3-C4-C5-C6 168°; C6-C7-C8-C9 35°; C10-C11-N12-O13 -179°, 3.56

CO/C=C\[C@@H]1C[C@H]1c1ccc([N+](=O)[O-])cc1

1: C1-O2-C3-C4 -167°; C3-C4-C5-C6 33°; C6-C7-C8-C9 30°; C10-C11-N12-O13 1°, 0.00
2: C1-O2-C3-C4 169°; C3-C4-C5-C6 33°; C6-C7-C8-C9 31°; C10-C11-N12-O13 -179°, 0.13
3: C1-O2-C3-C4 169°; C3-C4-C5-C6 -155°; C6-C7-C8-C9 116°; C10-C11-N12-O13 -1°, 1.12
4: C1-O2-C3-C4 -175°; C3-C4-C5-C6 -37°; C6-C7-C8-C9 34°; C10-C11-N12-O13 0°, 1.88
5: C1-O2-C3-C4 170°; C3-C4-C5-C6 156°; C6-C7-C8-C9 141°; C10-C11-N12-O13 -179°, 3.98